**Electron affinities of radicals, computed (isolated molecules, 298.15 K, ±1.8 kJ/mol)**

radical: anion; electron affinity (kJ/mol)
[NH]C(=O)CB(O)O: [NH-]C(=O)CB(O)O; 328
NC(=O)[CH]B(O)O: NC(=O)[CH-]B(O)O; 225
NC(=O)CB([O])O: NC(=O)CB([O-])O; 377